# Conformers of CC(=O)O[C@@H](CC(=O)O)c1ccco1, calculated (isolated molecules, atoms numbered as in the SMILES, hydrogens last, ±0.1 kcal/mol)

conformer,shape,ΔE (kcal/mol)
1,C1-C2-O4-C5 177°; C2-O4-C5-C6 158°; O4-C5-C6-C7 -172°; C5-C6-C7-O8 18°; C6-C7-O9-H21 -178°,0.00
2,C1-C2-O4-C5 179°; C2-O4-C5-C6 81°; O4-C5-C6-C7 -172°; C5-C6-C7-O8 17°; C6-C7-O9-H21 -178°,0.21
3,C1-C2-O4-C5 177°; C2-O4-C5-C6 156°; O4-C5-C6-C7 -178°; C5-C6-C7-O8 -131°; C6-C7-O9-H21 180°,0.64
4,C1-C2-O4-C5 -174°; C2-O4-C5-C6 95°; O4-C5-C6-C7 -64°; C5-C6-C7-O8 92°; C6-C7-O9-H21 174°,0.90